**Computed tautomers (isolated molecules, 298.15 K, ±1.9 kJ/mol)**

tautomer A              tautomer B              ΔH (A to B) (kJ/mol)  ΔG (A to B) (kJ/mol)  B at equilibrium (%)
N#CCCNC(=O)C(N)Cl       N#CCCN=C(O)C(N)Cl       64.0                  66.0                  <1
N#CCCNC(=O)C(N)Cl       N#CCCNC(O)C(=N)Cl       90.8                  90.9                  <1
N#CCCNC(=O)C(N)Cl       N#CCCNC(O)=C(N)Cl       111.3                 113.1                 <1
N#CCCNC(=O)CN           N#CCCNC(O)=CN           99.4                  100.5                 <1
N#CCCNC(=O)CN           N#CCCN=C(O)CN           56.0                  57.1                  <1
N#CCCNC(=O)CN           N#CCCNC(O)C=N           100.2                 102.1                 <1
N#CCNC(=O)C(N)Br        N#CCN=C(O)C(N)Br        46.4                  48.0                  <1
N#CCNC(=O)C(N)Br        N#CCNC(O)C(=N)Br        81.3                  81.2                  <1
N#CCNC(=O)C(N)Br        N#CCNC(O)=C(N)Br        81.3                  82.6                  <1
N#CCNC(=O)C(N)C#N       N#CCNC(O)=C(N)C#N       43.9                  45.7                  <1
N#CCNC(=O)C(N)C#N       N#CCNC(O)C(=N)C#N       90.0                  91.1                  <1
N#CCNC(=O)C(N)C#N       N#CCN=C(O)C(N)C#N       52.6                  53.4                  <1
N#CCNC(=O)C(N)C(=O)O    N#CCNC(O)C(=N)C(=O)O    109.6                 108.9                 <1
N#CCNC(=O)C(N)C(=O)O    N#CCNC(=O)C(N)=C(O)O    41.3                  42.2                  <1
N#CCNC(=O)C(N)C(=O)O    N#CCN=C(O)C(N)C(=O)O    46.1                  47.8                  <1
N#CCNC(=O)C(N)C(=O)O    N#CCNC(O)=C(N)C(=O)O    37.8                  39.3                  <1
N#CCNC(=O)C(N)C(F)(F)F  N#CCN=C(O)C(N)C(F)(F)F  49.6                  50.6                  <1
N#CCNC(=O)C(N)C(F)(F)F  N#CCNC(O)C(=N)C(F)(F)F  106.0                 106.1                 <1
N#CCNC(=O)C(N)C(F)(F)F  N#CCNC(O)=C(N)C(F)(F)F  71.4                  72.9                  <1